Computed conformers (gas phase, atoms numbered as in the SMILES, hydrogens last, machine-learned potential, ±0.004 eV):

**CC(=O)N/C=C/[C@@H](O)C(F)(F)F**

conformer	shape	energy above the lowest (eV)
1	C1-C2-N4-C5 178°; C2-N4-C5-C6 180°; C5-C6-C7-O8 125°; C6-C7-O8-H20 178°; C6-C7-C9-F10 -54°	0.000
2	C1-C2-N4-C5 -179°; C2-N4-C5-C6 179°; C5-C6-C7-O8 119°; C6-C7-O8-H20 -45°; C6-C7-C9-F10 -57°	0.029
3	C1-C2-N4-C5 0°; C2-N4-C5-C6 -179°; C5-C6-C7-O8 -1°; C6-C7-O8-H20 -176°; C6-C7-C9-F10 -60°	0.058
4	C1-C2-N4-C5 0°; C2-N4-C5-C6 179°; C5-C6-C7-O8 124°; C6-C7-O8-H20 177°; C6-C7-C9-F10 -174°	0.073
5	C1-C2-N4-C5 -177°; C2-N4-C5-C6 -3°; C5-C6-C7-O8 10°; C6-C7-O8-H20 64°; C6-C7-C9-F10 52°	0.090

**CC(C)(C)CN(C=O)CCO**

conformer	shape	energy above the lowest (eV)
1	C1-C2-C5-N6 179°; C2-C5-N6-C7 -101°; C5-N6-C7-O8 -178°; C5-N6-C9-C10 -127°; N6-C9-C10-O11 -93°; hydrogen bond O11-H···O8 1.86 Å	0.000
2	C1-C2-C5-N6 178°; C2-C5-N6-C7 94°; C5-N6-C7-O8 175°; C5-N6-C9-C10 -100°; N6-C9-C10-O11 -80°; hydrogen bond O11-H···O8 1.88 Å	0.012
3	C1-C2-C5-N6 65°; C2-C5-N6-C7 -86°; C5-N6-C7-O8 179°; C5-N6-C9-C10 -104°; N6-C9-C10-O11 -45°; hydrogen bond O11-H···O8 1.99 Å	0.047
4	C1-C2-C5-N6 -62°; C2-C5-N6-C7 91°; C5-N6-C7-O8 -179°; C5-N6-C9-C10 -103°; N6-C9-C10-O11 61°	0.060
5	C1-C2-C5-N6 -178°; C2-C5-N6-C7 -98°; C5-N6-C7-O8 7°; C5-N6-C9-C10 77°; N6-C9-C10-O11 67°	0.087

**O=C(O)OC[C@@H]1C[C@@H]2OCC[C@@]2(O)CS1**

conformer	shape	energy above the lowest (eV)
1	O1-C2-O3-H16 0°; O1-C2-O4-C5 1°; C2-O4-C5-C6 77°; O4-C5-C6-C7 -180°; C11-C12-O13-H27 170°; C5 on C6 equatorial; O9 on C8 equatorial; C11 on C12 equatorial; O13 on C12 axial	0.000
2	O1-C2-O3-H16 0°; O1-C2-O4-C5 0°; C2-O4-C5-C6 -81°; O4-C5-C6-C7 -58°; C11-C12-O13-H27 171°; C5 on C6 equatorial; O9 on C8 equatorial; C11 on C12 equatorial; O13 on C12 axial	0.007
3	O1-C2-O3-H16 0°; O1-C2-O4-C5 0°; C2-O4-C5-C6 -174°; O4-C5-C6-C7 -172°; C11-C12-O13-H27 170°; C5 on C6 equatorial; O9 on C8 equatorial; C11 on C12 equatorial; O13 on C12 axial	0.028
4	O1-C2-O3-H16 0°; O1-C2-O4-C5 0°; C2-O4-C5-C6 178°; O4-C5-C6-C7 59°; C11-C12-O13-H27 172°; C5 on C6 equatorial; O9 on C8 equatorial; C11 on C12 equatorial; O13 on C12 axial	0.032
5	O1-C2-O3-H16 1°; O1-C2-O4-C5 -2°; C2-O4-C5-C6 -106°; O4-C5-C6-C7 -168°; C11-C12-O13-H27 171°; C5 on C6 equatorial; O9 on C8 equatorial; C11 on C12 equatorial; O13 on C12 axial	0.036

**O=C(O)OC[C@@H]1C[C@@H]2OCC[C@]2(O)CS1**

conformer	shape	energy above the lowest (eV)
1	O1-C2-O3-H16 0°; O1-C2-O4-C5 2°; C2-O4-C5-C6 104°; O4-C5-C6-C7 -62°; C11-C12-O13-H27 -179°	0.000
2	O1-C2-O3-H16 0°; O1-C2-O4-C5 0°; C2-O4-C5-C6 177°; O4-C5-C6-C7 -64°; C11-C12-O13-H27 -176°	0.004
3	O1-C2-O3-H16 0°; O1-C2-O4-C5 1°; C2-O4-C5-C6 175°; O4-C5-C6-C7 61°; C11-C12-O13-H27 180°	0.007
4	O1-C2-O3-H16 0°; O1-C2-O4-C5 0°; C2-O4-C5-C6 79°; O4-C5-C6-C7 -178°; C11-C12-O13-H27 -173°	0.015
5	O1-C2-O3-H16 0°; O1-C2-O4-C5 0°; C2-O4-C5-C6 -167°; O4-C5-C6-C7 -173°; C11-C12-O13-H27 -175°	0.019

**O=C(O)OC[C@@H]1C[C@H]2OCC[C@@]2(O)CS1**

conformer	shape	energy above the lowest (eV)
1	O1-C2-O3-H16 0°; O1-C2-O4-C5 0°; C2-O4-C5-C6 -177°; O4-C5-C6-C7 -173°; C11-C12-O13-H27 168°; C5 on C6 equatorial; O9 on C8 axial; C11 on C12 equatorial; O13 on C12 axial	0.000
2	O1-C2-O3-H16 -180°; O1-C2-O4-C5 2°; C2-O4-C5-C6 103°; O4-C5-C6-C7 -64°; C11-C12-O13-H27 170°; C5 on C6 equatorial; O9 on C8 axial; C11 on C12 equatorial; O13 on C12 axial	0.044
3	O1-C2-O3-H16 179°; O1-C2-O4-C5 -1°; C2-O4-C5-C6 180°; O4-C5-C6-C7 -174°; C11-C12-O13-H27 168°; C5 on C6 equatorial; O9 on C8 axial; C11 on C12 equatorial; O13 on C12 axial	0.046
4	O1-C2-O3-H16 0°; O1-C2-O4-C5 0°; C2-O4-C5-C6 177°; O4-C5-C6-C7 -61°; C11-C12-O13-H27 166°	0.064
5	O1-C2-O3-H16 0°; O1-C2-O4-C5 1°; C2-O4-C5-C6 80°; O4-C5-C6-C7 178°; C11-C12-O13-H27 177°	0.084

**O=C(O)OC[C@@H]1C[C@H]2OCC[C@]2(O)CS1**

conformer	shape	energy above the lowest (eV)
1	O1-C2-O3-H16 0°; O1-C2-O4-C5 -6°; C2-O4-C5-C6 -103°; O4-C5-C6-C7 -177°; C11-C12-O13-H27 -171°; C5 on C6 axial; O9 on C8 equatorial; C11 on C12 equatorial; O13 on C12 axial	0.000
2	O1-C2-O3-H16 0°; O1-C2-O4-C5 1°; C2-O4-C5-C6 179°; O4-C5-C6-C7 69°; C11-C12-O13-H27 -170°; C5 on C6 axial; O9 on C8 equatorial; C11 on C12 equatorial; O13 on C12 axial	0.056
3	O1-C2-O3-H16 0°; O1-C2-O4-C5 7°; C2-O4-C5-C6 129°; O4-C5-C6-C7 72°; C11-C12-O13-H27 68°; C5 on C6 axial; O9 on C8 equatorial; C11 on C12 equatorial; O13 on C12 axial	0.154
4	O1-C2-O3-H16 0°; O1-C2-O4-C5 1°; C2-O4-C5-C6 78°; O4-C5-C6-C7 -169°; C11-C12-O13-H27 69°; C5 on C6 axial; O9 on C8 equatorial; C11 on C12 equatorial; O13 on C12 axial	0.168